## Bond dissociation enthalpies, calculated (gas phase, 298.15 K, ±0.5 kcal/mol)

### COC(=O)CSSCc1ccc([N+](=O)[O-])cc1

bond: radicals formed | bond dissociation enthalpy (kcal/mol)
C-H: COC(=O)CSSCc1c[c]c([N+](=O)[O-])cc1 + [H] | 115.5
C-H: COC(=O)CSSCc1[c]cc([N+](=O)[O-])cc1 + [H] | 113.8
C-C: [CH2]SSCC(=O)OC + O=[N+]([O-])c1cc[c]cc1 | 101.0
C-O: C[O] + O=[C]CSSCc1ccc([N+](=O)[O-])cc1 | 100.0
C-H: [CH2]OC(=O)CSSCc1ccc([N+](=O)[O-])cc1 + [H] | 99.6
C-O: [CH3] + [O]C(=O)CSSCc1ccc([N+](=O)[O-])cc1 | 88.0
C-H: COC(=O)[CH]SSCc1ccc([N+](=O)[O-])cc1 + [H] | 87.6
C-C: CO[C]=O + [CH2]SSCc1ccc([N+](=O)[O-])cc1 | 87.5
C-H: COC(=O)CSS[CH]c1ccc([N+](=O)[O-])cc1 + [H] | 86.3
C-N: COC(=O)CSSCc1cc[c]cc1 + O=[N+][O-] | 74.1
S-S: COC(=O)C[S] + O=[N+]([O-])c1ccc(C[S])cc1 | 69.4
C-S: [CH2]C(=O)OC + O=[N+]([O-])c1ccc(CS[S])cc1 | 55.8
C-S: COC(=O)CS[S] + [CH2]c1ccc([N+](=O)[O-])cc1 | 49.8

### CSCN=CCC(C)(C)C

C-H: [CH2]C(C)(C)CC=NCSC + [H] | 101.9
C-H: CSCN=[C]CC(C)(C)C + [H] | 96.6
C-H: [CH2]SCN=CCC(C)(C)C + [H] | 94.6
C-C: [CH]=NCSC + [CH2]C(C)(C)C | 91.7
C-H: CSCN=C[CH]C(C)(C)C + [H] | 88.8
C-C: CSCN=CC[C](C)C + [CH3] | 87.2
C-H: CS[CH]N=CCC(C)(C)C + [H] | 81.2
C-C: [CH2]C=NCSC + C[C](C)C | 75.7
C-S: [CH3] + CC(C)(C)CC=NC[S] | 74.6
C-N: [CH2]SC + CC(C)(C)CC=[N] | 67.5
C-S: C[S] + [CH2]N=CCC(C)(C)C | 61.7

### CSN1CCC([N+](=O)[O-])CC1=O

C-H: CSN1C[CH]C([N+](=O)[O-])CC1=O + [H] | 100.4
C-H: CSN1CCC([N+](=O)[O-])[CH]C1=O + [H] | 96.0
C-H: [CH2]SN1CCC([N+](=O)[O-])CC1=O + [H] | 95.5
C-H: CSN1CC[C]([N+](=O)[O-])CC1=O + [H] | 94.3
C-H: CSN1[CH]CC([N+](=O)[O-])CC1=O + [H] | 92.3
N-S: C[S] + O=C1CC([N+](=O)[O-])CC[N]1 | 72.3
C-S: [CH3] + O=C1CC([N+](=O)[O-])CCN1[S] | 66.9
C-N: CSN1CC[CH]CC1=O + O=[N+][O-] | 61.5